Conformers, calculated (isolated molecules, atoms numbered as in the SMILES, hydrogens last, ±0.1 kcal/mol)

CCO[C@H]1C[C@@H](NO)N(C(C)(C)C/C=C/c2ccncc2)C1

conformer: shape, energy above the lowest (kcal/mol)
1: C1-C2-O3-C4 -178°; C2-O3-C4-C5 167°; C5-C6-N7-O8 -63°; C6-N7-O8-H33 -125°; C6-N9-C10-C11 83°; hydrogen bond N7-H···O3 2.20 Å, 0.00
2: C1-C2-O3-C4 82°; C2-O3-C4-C5 81°; C5-C6-N7-O8 169°; C6-N7-O8-H33 -49°; C6-N9-C10-C11 -54°; hydrogen bond N7-H···O3 2.16 Å; hydrogen bond O8-H···N9 2.20 Å, 0.25
3: C1-C2-O3-C4 -70°; C2-O3-C4-C5 101°; C5-C6-N7-O8 -55°; C6-N7-O8-H33 -134°; C6-N9-C10-C11 -61°; hydrogen bond N7-H···O3 2.29 Å, 0.54
4: C1-C2-O3-C4 83°; C2-O3-C4-C5 80°; C5-C6-N7-O8 -60°; C6-N7-O8-H33 -125°; C6-N9-C10-C11 -159°; hydrogen bond N7-H···O3 2.21 Å, 0.91
5: C1-C2-O3-C4 179°; C2-O3-C4-C5 75°; C5-C6-N7-O8 -79°; C6-N7-O8-H33 128°; C6-N9-C10-C11 171°, 1.35

OC[C@H]1C[C@H]1/C=C\Cc1ccccc1

1: H15-O1-C2-C3 61°; O1-C2-C3-C4 -149°; C4-C5-C6-C7 -166°; C6-C7-C8-C9 -102°; C7-C8-C9-C10 -98°, 0.00
2: H15-O1-C2-C3 52°; O1-C2-C3-C4 -155°; C4-C5-C6-C7 -173°; C6-C7-C8-C9 -73°; C7-C8-C9-C10 -62°, 0.30
3: H15-O1-C2-C3 -178°; O1-C2-C3-C4 -155°; C4-C5-C6-C7 -165°; C6-C7-C8-C9 -111°; C7-C8-C9-C10 -121°, 1.89
4: H15-O1-C2-C3 -53°; O1-C2-C3-C4 85°; C4-C5-C6-C7 -156°; C6-C7-C8-C9 -100°; C7-C8-C9-C10 -133°, 2.21
5: H15-O1-C2-C3 -76°; O1-C2-C3-C4 -27°; C4-C5-C6-C7 164°; C6-C7-C8-C9 -121°; C7-C8-C9-C10 -73°, 2.76